# Conformers, calculated (gas phase, atoms numbered as in the SMILES, hydrogens last, machine-learned potential, ±0.1 kcal/mol)

## C=C[C@@H](C)O/C=C/OC(C)=O

conformer: shape | relative energy (kcal/mol)
1: C1-C2-C3-C4 110°; C2-C3-O5-C6 75°; C3-O5-C6-C7 0°; C6-C7-O8-C9 -178°; C7-O8-C9-C10 -179° | 0.00
2: C1-C2-C3-C4 119°; C2-C3-O5-C6 66°; C3-O5-C6-C7 -153°; C6-C7-O8-C9 -179°; C7-O8-C9-C10 180° | 0.98
3: C1-C2-C3-C4 120°; C2-C3-O5-C6 68°; C3-O5-C6-C7 163°; C6-C7-O8-C9 -176°; C7-O8-C9-C10 -179° | 1.06
4: C1-C2-C3-C4 -122°; C2-C3-O5-C6 159°; C3-O5-C6-C7 0°; C6-C7-O8-C9 -178°; C7-O8-C9-C10 -179° | 1.07
5: C1-C2-C3-C4 10°; C2-C3-O5-C6 156°; C3-O5-C6-C7 0°; C6-C7-O8-C9 -180°; C7-O8-C9-C10 180° | 1.53

## C=C[C@@H](C)O/C=C/P(C)C

1: C1-C2-C3-C4 109°; C2-C3-O5-C6 76°; C3-O5-C6-C7 0°; C6-C7-P8-C9 131° | 0.00
2: C1-C2-C3-C4 119°; C2-C3-O5-C6 69°; C3-O5-C6-C7 -178°; C6-C7-P8-C9 130° | 0.67

## C=C[C@@H](C)O/C=C/c1ccc(C#N)cc1

1: C1-C2-C3-C4 -113°; C2-C3-O5-C6 81°; C3-O5-C6-C7 -8°; C6-C7-C8-C9 158° | 0.00
2: C1-C2-C3-C4 120°; C2-C3-O5-C6 68°; C3-O5-C6-C7 -174°; C6-C7-C8-C9 -169° | 0.24
3: C1-C2-C3-C4 -113°; C2-C3-O5-C6 76°; C3-O5-C6-C7 -179°; C6-C7-C8-C9 165° | 0.38
4: C1-C2-C3-C4 115°; C2-C3-O5-C6 158°; C3-O5-C6-C7 1°; C6-C7-C8-C9 -161° | 0.91
5: C1-C2-C3-C4 18°; C2-C3-O5-C6 79°; C3-O5-C6-C7 -2°; C6-C7-C8-C9 -23° | 1.25

## C=C[C@@H](C)O/C=C\c1ccc(C#N)cc1

1: C1-C2-C3-C4 120°; C2-C3-O5-C6 68°; C3-O5-C6-C7 177°; C6-C7-C8-C9 1° | 0.00
2: C1-C2-C3-C4 -112°; C2-C3-O5-C6 76°; C3-O5-C6-C7 -174°; C6-C7-C8-C9 180° | 0.02
3: C1-C2-C3-C4 -125°; C2-C3-O5-C6 157°; C3-O5-C6-C7 168°; C6-C7-C8-C9 -2° | 0.89
4: C1-C2-C3-C4 -124°; C2-C3-O5-C6 159°; C3-O5-C6-C7 172°; C6-C7-C8-C9 176° | 0.89
5: C1-C2-C3-C4 115°; C2-C3-O5-C6 162°; C3-O5-C6-C7 168°; C6-C7-C8-C9 -176° | 1.16

## C=CC(C=C)O/C=C/CC(=O)O

1: C1-C2-C3-C4 111°; C2-C3-C4-C5 119°; C2-C3-O6-C7 76°; C3-O6-C7-C8 1°; C7-C8-C9-C10 130° | 0.00
2: C1-C2-C3-C4 107°; C2-C3-C4-C5 119°; C2-C3-O6-C7 76°; C3-O6-C7-C8 0°; C7-C8-C9-C10 116° | 0.25
3: C1-C2-C3-C4 -118°; C2-C3-C4-C5 -116°; C2-C3-O6-C7 170°; C3-O6-C7-C8 175°; C7-C8-C9-C10 127° | 0.87
4: C1-C2-C3-C4 -6°; C2-C3-C4-C5 111°; C2-C3-O6-C7 156°; C3-O6-C7-C8 5°; C7-C8-C9-C10 -114° | 0.99
5: C1-C2-C3-C4 -5°; C2-C3-C4-C5 119°; C2-C3-O6-C7 78°; C3-O6-C7-C8 0°; C7-C8-C9-C10 125° | 1.11

## C=CC(C=C)O/C=C/Cc1ccccc1

1: C1-C2-C3-C4 106°; C2-C3-C4-C5 119°; C2-C3-O6-C7 76°; C3-O6-C7-C8 1°; C7-C8-C9-C10 117° | 0.00
2: C1-C2-C3-C4 108°; C2-C3-C4-C5 -19°; C2-C3-O6-C7 76°; C3-O6-C7-C8 0°; C7-C8-C9-C10 118° | 0.29
3: C1-C2-C3-C4 103°; C2-C3-C4-C5 120°; C2-C3-O6-C7 76°; C3-O6-C7-C8 0°; C7-C8-C9-C10 1° | 0.56
4: C1-C2-C3-C4 115°; C2-C3-C4-C5 -108°; C2-C3-O6-C7 164°; C3-O6-C7-C8 1°; C7-C8-C9-C10 118° | 0.59
5: C1-C2-C3-C4 120°; C2-C3-C4-C5 -18°; C2-C3-O6-C7 70°; C3-O6-C7-C8 -160°; C7-C8-C9-C10 -2° | 0.87